## Electron affinities of radicals (calculated, gas phase, 298.15 K, ±2 kJ/mol)

radical	anion	electron affinity (kJ/mol)
[C]#Cc1coc(C=C)n1	[C-]#Cc1coc(C=C)n1	313.1